**Calculated electron affinities of radicals (gas phase, 298.15 K, ±0.02 eV)**

radical,anion,electron affinity (eV)
N#C[CH]SCBr,N#C[CH-]SCBr,2.271
N#C[CH]SCC(=O)O,N#C[CH-]SCC(=O)O,2.355
N#CCS[CH]C(=O)O,N#CCS[CH-]C(=O)O,2.503
N#CCSCC([O])=O,N#CCSCC(=O)[O-],4.078